Electron affinities of radicals (calculated, isolated molecules, 298.15 K, ±2 kJ/mol)

radical: anion; electron affinity (kJ/mol)
[CH2]C(=O)c1ncc(Br)cn1: [CH2-]C(=O)c1ncc(Br)cn1; 212
C[C]1CC(C#N)CCC1=O: C[C-]1CC(C#N)CCC1=O; 192
CC1C[C](C#N)CCC1=O: CC1C[C-](C#N)CCC1=O; 164
CC1CC(C#N)C[CH]C1=O: CC1CC(C#N)C[CH-]C1=O; 207
[O]C(=O)N(Br)C=O: O=CN(Br)C(=O)[O-]; 440
C=CC([CH]C(=O)O)CC(C=C)Cc1ccccc1: C=CC([CH-]C(=O)O)CC(C=C)Cc1ccccc1; 190
C=CC(CC([O])=O)CC(C=C)Cc1ccccc1: C=CC(CC(=O)[O-])CC(C=C)Cc1ccccc1; 349
[C]#CCC(=O)OCBr: [C-]#CCC(=O)OCBr; 334
C#C[CH]C(=O)OCBr: C#C[CH-]C(=O)OCBr; 250
[CH2]C(=O)Nc1cccc(C(=O)CS)c1: [CH2-]C(=O)Nc1cccc(C(=O)CS)c1; 223
CC(=O)[N]c1cccc(C(=O)CS)c1: CC(=O)[N-]c1cccc(C(=O)CS)c1; 304
CC(=O)Nc1cccc(C(=O)[CH]S)c1: CC(=O)Nc1cccc(C(=O)[CH-]S)c1; 205
CC(=O)Nc1cccc(C(=O)C[S])c1: CC(=O)Nc1cccc(C(=O)C[S-])c1; 269
CSC1C[N]1: CSC1C[N-]1; 144